Conformers (calculated, gas phase, atoms numbered as in the SMILES, hydrogens last, ±0.004 eV)

CC(=O)NCC(=O)O/N=C\Oc1ccccc1

conformer	shape	energy above the lowest (eV)
1	C1-C2-N4-C5 179°; C2-N4-C5-C6 -174°; N4-C5-C6-O7 0°; C5-C6-O8-N9 0°; C6-O8-N9-C10 -179°	0.000
2	C1-C2-N4-C5 175°; C2-N4-C5-C6 -144°; N4-C5-C6-O7 -10°; C5-C6-O8-N9 177°; C6-O8-N9-C10 122°	0.032
3	C1-C2-N4-C5 -170°; C2-N4-C5-C6 94°; N4-C5-C6-O7 159°; C5-C6-O8-N9 -176°; C6-O8-N9-C10 -136°	0.068
4	C1-C2-N4-C5 -176°; C2-N4-C5-C6 103°; N4-C5-C6-O7 156°; C5-C6-O8-N9 -175°; C6-O8-N9-C10 -134°	0.080

CC(=O)NCC(=O)O/N=C\c1cccs1

conformer	shape	energy above the lowest (eV)
1	C1-C2-N4-C5 177°; C2-N4-C5-C6 -169°; N4-C5-C6-O7 0°; C5-C6-O8-N9 -180°; C6-O8-N9-C10 -179°	0.000
2	C1-C2-N4-C5 -179°; C2-N4-C5-C6 177°; N4-C5-C6-O7 1°; C5-C6-O8-N9 -178°; C6-O8-N9-C10 -176°	0.010
3	C1-C2-N4-C5 -165°; C2-N4-C5-C6 85°; N4-C5-C6-O7 5°; C5-C6-O8-N9 0°; C6-O8-N9-C10 177°	0.070
4	C1-C2-N4-C5 -177°; C2-N4-C5-C6 176°; N4-C5-C6-O7 -1°; C5-C6-O8-N9 178°; C6-O8-N9-C10 179°	0.075
5	C1-C2-N4-C5 -172°; C2-N4-C5-C6 98°; N4-C5-C6-O7 140°; C5-C6-O8-N9 174°; C6-O8-N9-C10 172°	0.101

CC(=O)O/C=N/OC(=O)CC(F)F

conformer	shape	energy above the lowest (eV)
1	C1-C2-O4-C5 180°; C2-O4-C5-N6 -179°; C5-N6-O7-C8 -166°; N6-O7-C8-O9 5°; O7-C8-C10-C11 -145°	0.000
2	C1-C2-O4-C5 180°; C2-O4-C5-N6 178°; C5-N6-O7-C8 -176°; N6-O7-C8-O9 4°; O7-C8-C10-C11 -154°	0.001
3	C1-C2-O4-C5 -179°; C2-O4-C5-N6 178°; C5-N6-O7-C8 160°; N6-O7-C8-O9 -6°; O7-C8-C10-C11 143°	0.001
4	C1-C2-O4-C5 -180°; C2-O4-C5-N6 -180°; C5-N6-O7-C8 -178°; N6-O7-C8-O9 -177°; O7-C8-C10-C11 173°	0.011